## Computed effects of one substituent (gas phase, 298.15 K, ±0.5 kcal/mol)

### Bond dissociation enthalpy

| substituent | molecule | product | bond dissociation enthalpy (kcal/mol) |
| --- | --- | --- | --- |
| tert-butyl | C#CC1CCN(C(C)(C)C)CC1 | C#C[C]1CCN(C(C)(C)C)CC1 + [H] | 87.5 |
| dimethylamino | C#CC1CCN(N(C)C)CC1 | C#C[C]1CCN(N(C)C)CC1 + [H] | 87.5 |
| phenyl | C#CC1CCN(c2ccccc2)CC1 | C#C[C]1CCN(c2ccccc2)CC1 + [H] | 87.6 |
| hydroxymethyl | C#CC1CCN(CO)CC1 | C#C[C]1CCN(CO)CC1 + [H] | 87.6 |
| hydroxy | C#CC1CCN(O)CC1 | C#C[C]1CCN(O)CC1 + [H] | 87.7 |

### Deprotonation enthalpy

| substituent | molecule | product | deprotonation enthalpy (kcal/mol) |
| --- | --- | --- | --- |
| methylsulfonyl | CS(=O)(=O)C1CO1 | CS(=O)(=O)[C-]1CO1 | 367.5 |
| cyano | N#CC1CO1 | N#C[C-]1CO1 | 372.1 |
| formyl | O=CC1CO1 | O=C[C-]1CO1 | 376.3 |
| acetyl | CC(=O)C1CO1 | CC(=O)[C-]1CO1 | 378.5 |
| carbamoyl | NC(=O)C1CO1 | NC(=O)[C-]1CO1 | 384.1 |

### Proton affinity

| substituent | molecule | product | proton affinity (kcal/mol) |
| --- | --- | --- | --- |
| nitro | CC(=O)ONC(=O)N[N+](=O)[O-] | CC(=O)ONC(=[OH+])N[N+](=O)[O-] | 196.3 |
| H | CC(=O)ONC(N)=O | CC(=O)ONC(N)=[OH+] | 207.4 |
| cyclopropyl | CC(=O)ONC(=O)NC1CC1 | CC(=O)ONC(=[OH+])NC1CC1 | 215.6 |
| benzyl | CC(=O)ONC(=O)NCc1ccccc1 | CC(=O)ONC(=[OH+])NCc1ccccc1 | 216.2 |
| aminomethyl | CC(=O)ONC(=O)NCN | CC(=O)ONC(=[OH+])NCN | 220.2 |